Computed bond dissociation enthalpies (isolated molecules, 298.15 K, some bonds left out, ±0.5 kcal/mol):

C1CC2CSC2CCN1

| bond | radicals formed | bond dissociation enthalpy (kcal/mol) |
| --- | --- | --- |
| C-H | [CH]1CNCCC2SCC12 + hydrogen atom, [H] | 98.3 |
| C-H | [CH]1CNCCC2CSC12 + hydrogen atom, [H] | 98.1 |
| N-H | C1CC2CSC2CC[N]1 + hydrogen atom, [H] | 95.2 |
| C-H | C1C[C]2CSC2CCN1 + hydrogen atom, [H] | 95.2 |
| C-H | [CH]1SC2CCNCCC12 + hydrogen atom, [H] | 93.2 |
| C-H | [CH]1CC2CSC2CCN1 + hydrogen atom, [H] | 91.4 |
| C-H | [CH]1CC2SCC2CCN1 + hydrogen atom, [H] | 91.1 |
| C-H | C1C[C]2SCC2CCN1 + hydrogen atom, [H] | 90.9 |

2-(2-hydroxyethyl)thiophene, OCCc1cccs1

| bond | radicals formed | bond dissociation enthalpy (kcal/mol) |
| --- | --- | --- |
| C-H | OCCc1cc[c]s1 + hydrogen atom, [H] | 117.7 |
| C-H | OCCc1[c]ccs1 + hydrogen atom, [H] | 115.5 |
| C-H | OCCc1c[c]cs1 + hydrogen atom, [H] | 115.4 |
| C-C | [CH2]CO + [c]1cccs1 | 109.4 |
| O-H | [O]CCc1cccs1 + hydrogen atom, [H] | 106.3 |
| C-O | hydroxyl radical, [OH] + [CH2]Cc1cccs1 | 95.8 |
| C-H | O[CH]Cc1cccs1 + hydrogen atom, [H] | 95.4 |
| C-H | OC[CH]c1cccs1 + hydrogen atom, [H] | 86.7 |
| C-C | [CH2]O + [CH2]c1cccs1 | 73.3 |

CC=[N+]=[N-]

| bond | radicals formed | bond dissociation enthalpy (kcal/mol) |
| --- | --- | --- |
| C-C | methyl radical, [CH3] + [CH]=[N+]=[N-] | 86.1 |
| C-H | [CH2]C=[N+]=[N-] + hydrogen atom, [H] | 83.2 |